**Conformers of COC(=O)[C@H]1CC[C@]23CCC[C@@H]2O[C@@H](N)[C@@H]3SC1 (computed, gas phase, atoms numbered as in the SMILES, hydrogens last, ±0.1 kcal/mol)**

conformer: shape, relative energy (kcal/mol)
- 1: C1-O2-C3-O4 0°; O2-C3-C5-C6 136°; O13-C14-N15-H35 -61°, 0.00
- 2: C1-O2-C3-O4 0°; O2-C3-C5-C6 -80°; O13-C14-N15-H35 -60°, 0.59
- 3: C1-O2-C3-O4 1°; O2-C3-C5-C6 50°; O13-C14-N15-H35 -71°, 0.64
- 4: C1-O2-C3-O4 -1°; O2-C3-C5-C6 174°; O13-C14-N15-H35 -71°, 0.91